## Geometry, calculated (gas phase, Å, at the energy minimum)

### O[C@H](CCCl)[C@H](O)c1ccncc1, C9H12ClNO2

25
O[C@H](CCCl)[C@H](O)c1ccncc1
O -0.9417 2.2014 -1.2923
C -0.6091 1.1319 -0.4074
C 0.4542 1.5499 0.5982
C 0.1706 2.8876 1.2472
Cl -1.4656 2.9353 1.9823
C -0.1549 -0.0082 -1.3161
O -1.1805 -0.3075 -2.2390
C 0.1610 -1.2468 -0.5270
C 1.4657 -1.5648 -0.1693
C 1.6978 -2.6954 0.6050
N 0.7332 -3.5140 1.0295
C -0.5161 -3.2055 0.6695
C -0.8522 -2.0976 -0.0980
H -1.5884 2.7588 -0.8529
H -1.5073 0.8023 0.1205
H 1.4204 1.6395 0.0928
H 0.5485 0.7764 1.3603
H 0.1994 3.6942 0.5219
H 0.8715 3.0982 2.0481
H 0.7480 0.3234 -1.8437
H -1.4908 0.5429 -2.5665
H 2.2955 -0.9508 -0.4933
H 2.7072 -2.9598 0.8930
H -1.2875 -3.8829 1.0119
H -1.8789 -1.9084 -0.3747

Rotational constants (GHz): 1.096, 0.390, 0.343

### O[C@@H](CCF)[C@@H](O)C(F)(F)F, C5H8F4O2

19
O[C@@H](CCF)[C@@H](O)C(F)(F)F
O -0.8790 0.9252 -0.8238
C 0.0846 0.0274 -0.2780
C 1.0890 0.8650 0.4876
C 1.7812 1.8633 -0.4106
F 2.7351 2.5506 0.3264
C -0.6170 -0.9685 0.6547
O -1.5388 -0.3236 1.4834
C -1.3034 -2.0771 -0.1323
F -0.4046 -2.7734 -0.8414
F -1.9445 -2.9268 0.6575
F -2.2005 -1.5871 -1.0093
H -1.4108 0.4539 -1.4699
H 0.5900 -0.5193 -1.0786
H 0.5817 1.3886 1.2981
H 1.8370 0.2058 0.9294
H 1.0810 2.5900 -0.8139
H 2.2973 1.3647 -1.2323
H 0.1207 -1.4677 1.2844
H -1.8991 0.4090 0.9686

Rotational constants (GHz): 2.296, 0.498, 0.491

### O[C@@H](C1CC1)[C@H](O)CCF, C7H13FO2

23
O[C@@H](C1CC1)[C@H](O)CCF
O 1.2193 1.8077 -0.9801
C 0.3664 0.6876 -0.7386
C 1.1492 -0.5915 -0.7269
C 0.5212 -1.8455 -1.2583
C 1.5959 -1.1562 -2.0507
C -0.3203 1.0061 0.5828
O 0.6465 1.1871 1.6055
C -1.2608 -0.0879 1.0417
C -2.0721 0.3292 2.2431
F -2.9439 1.3542 1.8829
H 1.8732 1.5397 -1.6295
H -0.3994 0.6313 -1.5229
H 1.8306 -0.6973 0.1059
H -0.4906 -1.7793 -1.6305
H 0.7665 -2.7767 -0.7718
H 2.5672 -1.6221 -2.1053
H 1.2889 -0.6342 -2.9466
H -0.8851 1.9330 0.4398
H 1.2725 1.8348 1.2686
H -0.6758 -0.9712 1.3046
H -1.9389 -0.3629 0.2320
H -2.6786 -0.4937 2.6174
H -1.4318 0.7078 3.0371

Rotational constants (GHz): 2.202, 0.730, 0.629

### O[C@H]([C@@H](O)CCc1ccccc1)[C@H]1CO1, C12H16O3

31
O[C@H]([C@@H](O)CCc1ccccc1)[C@H]1CO1
O 0.5679 -1.1704 -3.1870
C -0.3808 -0.6676 -2.2529
C 0.3056 -0.6640 -0.8952
O 0.7716 -1.9703 -0.5889
C 1.4285 0.3611 -0.8342
C 2.1258 0.3956 0.5285
C 1.1901 0.7817 1.6412
C 0.8861 2.1225 1.8804
C -0.0152 2.4838 2.8753
C -0.6291 1.5036 3.6485
C -0.3340 0.1644 3.4199
C 0.5691 -0.1921 2.4235
C -1.6064 -1.5318 -2.2598
C -2.9378 -0.9380 -2.3183
O -2.3340 -1.4841 -3.4967
H 0.0991 -1.3292 -4.0107
H -0.6676 0.3546 -2.5221
H -0.4419 -0.4296 -0.1346
H 1.2532 -2.2704 -1.3670
H 1.0105 1.3472 -1.0553
H 2.1551 0.1332 -1.6165
H 2.5507 -0.5865 0.7326
H 2.9510 1.1074 0.4813
H 1.3657 2.8900 1.2851
H -0.2342 3.5279 3.0507
H -1.3279 1.7821 4.4244
H -0.8048 -0.6035 4.0179
H 0.7931 -1.2354 2.2408
H -1.4876 -2.5273 -1.8499
H -3.7858 -1.4952 -1.9444
H -3.0360 0.1403 -2.3167

Rotational constants (GHz): 1.051, 0.305, 0.273

### O[C@H](CCc1ccccc1)[C@H](O)OC(F)(F)F, C11H13F3O3

30
O[C@H](CCc1ccccc1)[C@H](O)OC(F)(F)F
O -0.6153 1.6079 1.4770
C 0.3490 0.7629 0.8574
C 0.2974 -0.5839 1.5461
C -1.0548 -1.2819 1.3724
C -1.3742 -1.5644 -0.0706
C -2.2647 -0.7595 -0.7796
C -2.5203 -0.9943 -2.1275
C -1.8859 -2.0410 -2.7854
C -0.9973 -2.8533 -2.0875
C -0.7453 -2.6143 -0.7420
C 1.7143 1.4169 0.9990
O 2.0235 1.7149 2.3053
O 1.6158 2.6305 0.2092
C 2.7492 3.0502 -0.3698
F 2.5113 4.2102 -0.9581
F 3.7511 3.2080 0.4921
F 3.1795 2.1912 -1.3051
H -0.6955 2.4023 0.9417
H 0.1306 0.6512 -0.2072
H 1.0914 -1.2109 1.1334
H 0.5092 -0.4458 2.6072
H -1.8335 -0.6568 1.8074
H -1.0349 -2.2167 1.9341
H -2.7598 0.0564 -0.2684
H -3.2154 -0.3608 -2.6607
H -2.0839 -2.2254 -3.8316
H -0.5052 -3.6741 -2.5904
H -0.0563 -3.2536 -0.2033
H 2.5099 0.7960 0.5925
H 1.2099 2.0381 2.7123

Rotational constants (GHz): 0.780, 0.226, 0.201

### O[C@@H](CCc1ccccc1)[C@H](O)OC(F)(F)F, C11H13F3O3

30
O[C@@H](CCc1ccccc1)[C@H](O)OC(F)(F)F
O -1.0523 -0.3939 -2.0364
C -0.2861 -0.7069 -0.8783
C -1.0476 -0.4585 0.4089
C -1.4003 1.0188 0.6095
C -0.1788 1.8854 0.7525
C 0.3114 2.6214 -0.3256
C 1.4701 3.3821 -0.1999
C 2.1542 3.4165 1.0095
C 1.6727 2.6880 2.0928
C 0.5157 1.9294 1.9623
C 0.2275 -2.1320 -1.0117
O 0.8794 -2.3283 -2.2056
O -0.9483 -2.9781 -0.9283
C -0.7695 -4.1798 -0.3653
F -1.9156 -4.8377 -0.4160
F 0.1661 -4.9082 -0.9693
F -0.4058 -4.0803 0.9226
H -1.8734 -0.8932 -1.9833
H 0.5876 -0.0563 -0.9285
H -0.4393 -0.8082 1.2475
H -1.9574 -1.0622 0.4047
H -1.9974 1.3620 -0.2355
H -2.0197 1.1089 1.5028
H -0.2182 2.5935 -1.2696
H 1.8361 3.9476 -1.0454
H 3.0528 4.0082 1.1096
H 2.1953 2.7143 3.0388
H 0.1427 1.3677 2.8101
H 0.9069 -2.3951 -0.2037
H 0.3913 -1.8252 -2.8691

Rotational constants (GHz): 1.003, 0.201, 0.194